**Bond dissociation enthalpies, calculated (isolated molecules, 298.15 K, ±0.6 kcal/mol)**

CS(=O)(=O)c1ccc2c(C(=O)O)c[nH]c2c1:

| bond | radicals formed | bond dissociation enthalpy (kcal/mol) |
| --- | --- | --- |
| C-H | CS(=O)(=O)c1ccc2c(C(=O)O)[c][nH]c2c1 + [H] | 120.6 |
| C-C | CS(=O)(=O)c1ccc2[c]c[nH]c2c1 + O=[C]O | 116.4 |
| C-H | CS(=O)(=O)c1[c]c2[nH]cc(C(=O)O)c2cc1 + [H] | 115.8 |
| C-H | CS(=O)(=O)c1c[c]c2c(C(=O)O)c[nH]c2c1 + [H] | 115.2 |
| C-H | CS(=O)(=O)c1[c]cc2c(C(=O)O)c[nH]c2c1 + [H] | 114.5 |
| O-H | CS(=O)(=O)c1ccc2c(C([O])=O)c[nH]c2c1 + [H] | 110.5 |
| C-O | CS(=O)(=O)c1ccc2c([C]=O)c[nH]c2c1 + [OH] | 109.4 |
| C-H | [CH2]S(=O)(=O)c1ccc2c(C(=O)O)c[nH]c2c1 + [H] | 104.1 |
| N-H | CS(=O)(=O)c1ccc2c(c1)[N]C=C2C(=O)O + [H] | 97.5 |
| C-S | C[S](=O)=O + O=C(O)c1c[nH]c2c[c]ccc12 | 84.3 |
| C-S | [CH3] + O=C(O)c1c[nH]c2cc([S](=O)=O)ccc12 | 71.7 |

Fc1ccc2cc[nH]c2c1:

| bond | radicals formed | bond dissociation enthalpy (kcal/mol) |
| --- | --- | --- |
| C-F | [F] + [c]1ccc2cc[nH]c2c1 | 126.4 |
| C-H | Fc1ccc2[c]c[nH]c2c1 + [H] | 120.0 |
| C-H | Fc1ccc2c[c][nH]c2c1 + [H] | 119.4 |
| C-H | Fc1[c]c2[nH]ccc2cc1 + [H] | 116.2 |
| C-H | Fc1[c]cc2cc[nH]c2c1 + [H] | 115.4 |
| C-H | Fc1c[c]c2cc[nH]c2c1 + [H] | 113.4 |
| N-H | Fc1ccc2c(c1)[N]C=C2 + [H] | 91.9 |